Computed proton affinities (isolated molecules, 298.15 K, from a machine-learned potential, ±0.02 eV):

**Cc1cc(C(F)F)c(S(N)(=O)=O)cc1OC(F)(F)F**

ion formed: atom, proton affinity (eV)
- Cc1cc(C(F)F)c(S(N)(=O)=[OH+])cc1OC(F)(F)F: O, 8.280
- Cc1cc(C(F)F)c(S(N)(=O)=O)cc1[OH+]C(F)(F)F: O, 6.934

**S=C(NBr)NCCl**

- [SH+]=C(NBr)NCCl: S, 9.115

**Cc1c[nH]c(O)n1**

- Cc1c[nH]c(O)[nH+]1: N, 9.746
- Cc1c[nH]c([OH2+])n1: O, 7.228

**COC(=O)c1cc(C(N)=O)[nH]n1**

- COC(=O)c1cc(C(N)=O)[nH][nH+]1: N, 9.186
- COC(=[OH+])c1cc(C(N)=O)[nH]n1: O, 8.991
- COC(=O)c1cc(C(N)=[OH+])[nH]n1: O, 8.656
- C[OH+]C(=O)c1cc(C(N)=O)[nH]n1: O, 8.183

**CSC(CO)NC(=O)c1ccccc1**

- CSC(CO)NC(=[OH+])c1ccccc1: O, 9.597
- C[SH+]C(CO)NC(=O)c1ccccc1: S, 9.010

**CNS(=O)(=O)c1cccc(C=O)c1**

- CNS(=O)(=O)c1cccc(C=[OH+])c1: O, 8.468
- CNS(=O)(=[OH+])c1cccc(C=O)c1: O, 8.446

**FC(F)(F)c1ccc(CN=Cc2ccco2)cc1**

- FC(F)(F)c1ccc(C[NH+]=Cc2ccco2)cc1: N, 9.973

**O=Cc1cc([N+](=O)[O-])no1**

- O=Cc1cc([N+](=O)[O-])[nH+]o1: N, 7.863
- O=[N+]([O-])c1cc(C=[OH+])on1: O, 7.537

**OB(O)C1CCSC1**

- OB(O)C1CC[SH+]C1: S, 9.049
- OB([OH2+])C1CCSC1: O, 7.783

**CC(=O)CCC(=NO)C1CO1**

- CC(=O)CCC(=[NH+]O)C1CO1: N, 9.589
- CC(=O)CCC(=NO)C1C[OH+]1: O, 9.188
- CC(=[OH+])CCC(=NO)C1CO1: O, 8.838

**C=CCNC(=O)CC(C)C**

- C=CCNC(=[OH+])CC(C)C: O, 9.440